Computed reaction energies (isolated molecules, 298.15 K, from a machine-learned potential, ±0.6 kcal/mol)

reaction: type | heat of reaction (kcal/mol)
O=C(O)CCC(O)O + methane, C = acetic acid, CC(=O)O + CCC(O)O: exchange of groups with methane | 3.8
NCCN=CC[N+](=O)[O-] + 3 hydrogen, [H][H] = NCC=NCCN + 2 water, O: reduction of the nitro group with hydrogen | -106.0
CP(C)CC=NO + chlorine, ClCl = CP(CCl)CC=NO + hydrogen chloride, Cl: chlorination of a saturated carbon | -26.3
CC(C)c1coc(F)n1 + chlorine, ClCl = CC(C)c1nc(F)oc1Cl + hydrogen chloride, Cl: chlorination of the aromatic ring | -25.2